Computed bond strengths (gas phase, 298.15 K, machine-learned potential, ±3 kJ/mol):

**Brc1ccc2ccc(-c3ccccc3)cc2n1**

| bond | radicals formed | bond dissociation enthalpy (kJ/mol) |
| --- | --- | --- |
| C-Br | [Br] + [c]1ccc2ccc(-c3ccccc3)cc2n1 | 322.8 |
| C-H | Brc1ccc2ccc(-c3[c]cccc3)cc2n1 + [H] | 469.8 |
| C-H | Brc1ccc2ccc(-c3c[c]ccc3)cc2n1 + [H] | 471.5 |
| C-H | Brc1c[c]c2ccc(-c3ccccc3)cc2n1 + [H] | 471.7 |
| C-H | Brc1ccc2c[c]c(-c3ccccc3)cc2n1 + [H] | 472.2 |
| C-H | Brc1ccc2ccc(-c3cc[c]cc3)cc2n1 + [H] | 472.9 |
| C-H | Brc1ccc2[c]cc(-c3ccccc3)cc2n1 + [H] | 472.9 |
| C-H | Brc1[c]cc2ccc(-c3ccccc3)cc2n1 + [H] | 479.0 |
| C-H | Brc1ccc2ccc(-c3ccccc3)[c]c2n1 + [H] | 481.8 |
| C-C | Brc1ccc2cc[c]cc2n1 + [c]1ccccc1 | 495.6 |

**NCC(=O)SCc1ccc(N)cc1**

| bond | radicals formed | bond dissociation enthalpy (kJ/mol) |
| --- | --- | --- |
| C-S | NCC(=O)[S] + [CH2]c1ccc(N)cc1 | 267.5 |
| C-S | NC[C]=O + Nc1ccc(C[S])cc1 | 316.5 |
| C-C | [CH2]N + Nc1ccc(CS[C]=O)cc1 | 318.2 |
| C-H | N[CH]C(=O)SCc1ccc(N)cc1 + [H] | 327.7 |
| C-N | [NH2] + [CH2]C(=O)SCc1ccc(N)cc1 | 339.2 |
| C-H | NCC(=O)S[CH]c1ccc(N)cc1 + [H] | 354.5 |
| N-H | [NH]c1ccc(CSC(=O)CN)cc1 + [H] | 378.6 |
| C-C | [CH2]SC(=O)CN + Nc1cc[c]cc1 | 412.4 |
| N-H | [NH]CC(=O)SCc1ccc(N)cc1 + [H] | 420.8 |
| C-N | NCC(=O)SCc1cc[c]cc1 + [NH2] | 436.5 |
| C-H | NCC(=O)SCc1c[c]c(N)cc1 + [H] | 473.5 |
| C-H | NCC(=O)SCc1[c]cc(N)cc1 + [H] | 475.3 |